## Computed conformers of NS(=O)(=O)[C@H]1C[C@H](CN[C@]23CCC[C@]24CCCN[C@@H]4SCC3)CN1 (gas phase, atoms numbered as in the SMILES, hydrogens last, from a machine-learned potential, ±0.1 kcal/mol)

| conformer | shape | energy above the lowest (kcal/mol) |
| --- | --- | --- |
| 1 | H25-N1-S2-O3 1°; N1-S2-C5-C6 -45°; C6-C7-C8-N9 61°; C7-C8-N9-C10 -168°; C8-N9-C10-C11 -45° | 0.00 |
| 2 | H25-N1-S2-O3 -56°; N1-S2-C5-C6 178°; C6-C7-C8-N9 -176°; C7-C8-N9-C10 -174°; C8-N9-C10-C11 -57° | 1.43 |
| 3 | H25-N1-S2-O3 128°; N1-S2-C5-C6 74°; C6-C7-C8-N9 54°; C7-C8-N9-C10 104°; C8-N9-C10-C11 -56° | 2.32 |
| 4 | H25-N1-S2-O3 175°; N1-S2-C5-C6 177°; C6-C7-C8-N9 -55°; C7-C8-N9-C10 155°; C8-N9-C10-C11 -73° | 2.74 |
| 5 | H25-N1-S2-O3 134°; N1-S2-C5-C6 54°; C6-C7-C8-N9 -179°; C7-C8-N9-C10 180°; C8-N9-C10-C11 42° | 6.41 |